**Computed enthalpies of homolysis of Oc1cnccc1Cl (isolated molecules, 298.15 K, from a machine-learned potential, ±1.9 kJ/mol)**

{"bond": "C-H", "radicals_formed": "Oc1cnc[c]c1Cl + [H]", "enthalpy_of_homolysis_kj_per_mol": 478.4}
{"bond": "C-O", "radicals_formed": "[OH] + Clc1[c]cncc1", "enthalpy_of_homolysis_kj_per_mol": 476.2}
{"bond": "C-H", "radicals_formed": "Oc1cn[c]cc1Cl + [H]", "enthalpy_of_homolysis_kj_per_mol": 454.4}
{"bond": "C-H", "radicals_formed": "Oc1[c]nccc1Cl + [H]", "enthalpy_of_homolysis_kj_per_mol": 452.4}
{"bond": "C-Cl", "radicals_formed": "Oc1[c]ccnc1 + [Cl]", "enthalpy_of_homolysis_kj_per_mol": 409.3}
{"bond": "O-H", "radicals_formed": "[O]c1cnccc1Cl + [H]", "enthalpy_of_homolysis_kj_per_mol": 375.7}